# Deprotonation enthalpies, calculated (gas phase, 298.15 K, from a machine-learned potential, ±0.5 kcal/mol)

## CC(C)(C)C1CCCC(C=O)O1

{"ion_formed": "CC(C)(C)C1CCC[C-](C=O)O1", "atom": "C", "deprotonation_enthalpy_kcal_per_mol": 363.6}

## CC(CCS(C)(=O)=O)C1CC1

{"ion_formed": "[CH2-]S(=O)(=O)CCC(C)C1CC1", "atom": "C", "deprotonation_enthalpy_kcal_per_mol": 367.2}
{"ion_formed": "CC(C[CH-]S(C)(=O)=O)C1CC1", "atom": "C", "deprotonation_enthalpy_kcal_per_mol": 368.8}

## O=C(O)N(c1cccs1)C1CO1

{"ion_formed": "O=C([O-])N(c1cccs1)C1CO1", "atom": "O", "deprotonation_enthalpy_kcal_per_mol": 327.6}